Calculated vibrations (gas phase, harmonic)

C=CCC(=C)CO/C=C/C1CCC1, C12H18O:

Frequencies (harmonic, cm-1): 25, 30, 64, 70, 77, 101, 132, 153, 201, 235, 275, 296, 370, 404, 422, 452, 464, 547, 578, 662, 691, 723, 783, 819, 824, 880, 913, 922, 931, 937, 940, 948, 950, 960, 994, 1002, 1013, 1021, 1039, 1054, 1104, 1124, 1192, 1202, 1210, 1246, 1248, 1254, 1256, 1264, 1270, 1282, 1303, 1308, 1326, 1338, 1349, 1401, 1408, 1453, 1462, 1481, 1484, 1491, 1508, 1517, 1688, 1701, 1709, 3008, 3044, 3047, 3053, 3058, 3061, 3068, 3095, 3113, 3116, 3132, 3141, 3143, 3151, 3171, 3188, 3232, 3237
Zero-point energy: 170.9 kcal/mol
Entropy at 298.15 K (vibrations below 60 cm^-1 counted as 60): 503.6 J/(mol K)
Rotational constants (GHz): 1.558, 0.304, 0.274

CCc1c[nH]c(O)c1, C6H9NO:

Frequencies (harmonic, cm-1): 58, 130, 191, 202, 260, 310, 373, 437, 451, 580, 638, 668, 714, 735, 756, 792, 955, 996, 1019, 1069, 1097, 1114, 1173, 1190, 1265, 1300, 1346, 1370, 1411, 1434, 1492, 1503, 1512, 1558, 1590, 1644, 3031, 3038, 3073, 3114, 3119, 3243, 3270, 3695, 3870
Zero-point energy: 89.8 kcal/mol
Entropy at 298.15 K (vibrations below 60 cm^-1 counted as 60): 371.4 J/(mol K)
Rotational constants (GHz): 5.024, 1.266, 1.077